## Calculated conformers of COS(=O)(=O)c1ccccc1 (isolated molecules, atoms numbered as in the SMILES, hydrogens last, ±0.1 kcal/mol)

conformer,shape,relative energy (kcal/mol)
1,C1-O2-S3-O4 -41°; O2-S3-C6-C7 75°,0.00
2,C1-O2-S3-O4 -64°; O2-S3-C6-C7 90°,1.00